Calculated enthalpies of isomers (isolated molecules, 298.15 K):

C10H13NOS (±0.02 eV):

isomer: relative enthalpy (eV)
- SN1CCO[C@H](c2ccccc2)C1: 0.476
- COc1ccc(CC(=N)SC)cc1: 0.074
- CC(=O)/C=C/N(C)Cc1cccs1: 0.336
- NCCC(=S)OCc1ccccc1: 0.000

C15H20N2O3S3 (±0.014 eV):

- COC(=O)[C@H](S)S[C@@H]1CCC[C@@H](C(=O)Nc2ccccn2)SC1: 0.087
- COC(=O)[C@H](S)S[C@@H]1CCC[C@H](C(=O)Nc2ccccn2)SC1: 0.000
- COC(=O)[C@H](S)S[C@H]1CCC[C@H](C(=O)Nc2ccccn2)SC1: 0.096
- COC(=O)[C@H](S)S[C@H]1CCC[C@@H](C(=O)Nc2ccccn2)SC1: 0.040

C12H11F3O2 (±0.012 eV):

- O=C1OC[C@H](C(F)(F)F)[C@@H]1Cc1ccccc1: 0.159
- O=C1OC[C@H](C(F)(F)F)[C@H]1Cc1ccccc1: 0.000

C5H12O3S (±0.018 eV):

- COC(CO)(OC)SC: 1.124
- COC(C[S@](C)=O)OC: 1.668
- COC(O)(CSC)OC: 0.579
- COCCOCOCS: 1.518
- C[S@](=O)CC(CO)CO: 0.964
- CCCCOS(C)(=O)=O: 0.193
- CC[C@H](O)CS(C)(=O)=O: 0.204
- CS(=O)(=O)CCCCO: 0.352
- COCCCS(C)(=O)=O: 0.827
- OCCCOCOCS: 1.017
- CC[C@H](C)OS(C)(=O)=O: 0.000
- CCOCOC[S@](C)=O: 1.626

C5H7NO3Si (±0.02 eV):

- O=C(O)Cc1cc([SiH3])no1: 0.000
- CC(=O)Oc1cc([SiH3])on1: 0.457
- O=[N+]([O-])C[SiH2]c1ccco1: 2.151
- COC(=O)c1cc([SiH3])no1: 0.538
- O=[N+]([O-])[SiH2]Cc1ccco1: 1.664

C10H9FS (±0.01 eV):

- F[C@@H]1C=C[C@@H](c2cccs2)C=C1: 0.000
- F[C@@H]1C=C[C@H](c2cccs2)C=C1: 0.009

C9H14O (±0.009 eV):

- C=C(C)C(=C)/C=C\CCO: 0.044
- C=C(C)C(=C)/C=C/CCO: 0.000

C20H31N3O (±0.04 eV):

- c1ncc2c(n1)CNCCC[C@H]2CO[C@@]12CCCCC[C@@H]1CCC2: 0.454
- c1ncc2c(n1)C[C@H](CCC[C@H]1CCC[C@@H]3CCOC[C@@H]13)CCN2: 0.000